**Tautomeric equilibria (calculated, gas phase, 298.15 K, machine-learned potential, ±0.016 eV)**

tautomer A: tautomer B, ΔH (A to B) (eV), ΔG (A to B) (eV)
N=c1ccc(N)n[nH]1: Nc1ccc(N)nn1, -0.372, -0.347
N=c1ccc(=N)[nH][nH]1: Nc1ccc(N)nn1, -1.078, -1.081
Nc1ccc(=S)[nH]n1: Nc1ccc(S)nn1, 0.169, 0.152
N=c1ccc(=S)[nH][nH]1: Nc1ccc(S)nn1, -0.706, -0.713
N=c1ccc(S)n[nH]1: Nc1ccc(S)nn1, -0.371, -0.364
N=c1cccn[nH]1: Nc1cccnn1, -0.369, -0.367
O=C1C=CC(=[N+]([O-])O)N=N1: O=[N+]([O-])c1ccc(O)nn1, -0.976, -0.979
O=c1ccc([N+](=O)[O-])n[nH]1: O=[N+]([O-])c1ccc(O)nn1, 0.231, 0.236
O=C1C=CC([N+](=O)[O-])N=N1: O=[N+]([O-])c1ccc(O)nn1, -1.328, -1.293
O=c1ccc(CO)n[nH]1: OCc1ccc(O)nn1, 0.216, 0.224
O=c1ccc(C2CC2)n[nH]1: Oc1ccc(C2CC2)nn1, 0.219, 0.226
O=c1ccc(Cl)n[nH]1: Oc1ccc(Cl)nn1, 0.217, 0.223
S=c1ccc(Br)n[nH]1: Sc1ccc(Br)nn1, 0.158, 0.143
S=c1ccc(C2CC2)n[nH]1: Sc1ccc(C2CC2)nn1, 0.181, 0.165
S=c1ccc(Cl)n[nH]1: Sc1ccc(Cl)nn1, 0.156, 0.141
S=c1ccc(=S)[nH][nH]1: Sc1ccc(S)nn1, -0.287, -0.263
S=c1ccc(S)n[nH]1: Sc1ccc(S)nn1, 0.154, 0.157
S=c1cccn[nH]1: Sc1cccnn1, 0.209, 0.193
S=C1CC=CN=N1: Sc1cccnn1, -1.400, -1.394